Electron affinities of radicals (calculated, gas phase, 298.15 K, ±0.019 eV):

radical: anion, electron affinity (eV)
CC[C](Br)C(N)=O: CC[C-](Br)C(N)=O, 1.745
CCC(Br)C([NH])=O: CCC(Br)C([NH-])=O, 3.191
COc1ccccc1[NH]: COc1ccccc1[NH-], 1.516